Isomers of C5H9FO, computed (isolated molecules, 298.15 K, from a machine-learned potential, ±0.007 eV)

| isomer | enthalpy above the lowest of these (eV) |
| --- | --- |
| CCO/C=C/CF | 0.000 |
| CCO/C=C\CF | 0.093 |